## Electron affinities of radicals (calculated, gas phase, 298.15 K, from a machine-learned potential, ±0.5 kcal/mol)

radical          anion             electron affinity (kcal/mol)
NCCC(=O)[CH]O    NCCC(=O)[CH-]O    36.9
N#C[CH]CCC(=O)O  N#C[CH-]CCC(=O)O  37.8
[O]CCC1OCOO1     [O-]CCC1OCOO1     49.7
N#CCC[CH]C(=O)O  N#CCC[CH-]C(=O)O  52.1
NC[CH]C(=O)CO    NC[CH-]C(=O)CO    53.0
NCCC(=O)C[O]     NCCC(=O)C[O-]     59.0
N#CCCCC([O])=O   N#CCCCC(=O)[O-]   88.6